Deprotonation enthalpies of O=C(O)CC(=O)Nc1cccc([N+](=O)[O-])c1 (computed, isolated molecules, 298.15 K, ±0.03 eV):

| ion formed | atom | deprotonation enthalpy (eV) |
| --- | --- | --- |
| O=C([O-])CC(=O)Nc1cccc([N+](=O)[O-])c1 | O | 13.856 |
| O=C(O)CC(=O)[N-]c1cccc([N+](=O)[O-])c1 | N | 13.959 |
| O=C(O)[CH-]C(=O)Nc1cccc([N+](=O)[O-])c1 | C | 14.171 |